Geometry and vibrations (calculated, gas phase, Å, at the energy minimum)

**O[C@H](c1cnsc1)[C@H]1CCCC[C@@H]2CCC[C@@H]21, C14H21NOS**

Frequencies (harmonic, cm-1): 28, 54, 57, 78, 108, 168, 179, 197, 237, 250, 266, 304, 318, 328, 337, 371, 421, 442, 464, 506, 519, 567, 585, 624, 643, 692, 734, 778, 808, 823, 840, 844, 859, 868, 881, 882, 905, 941, 949, 965, 971, 997, 1009, 1025, 1040, 1053, 1070, 1080, 1104, 1120, 1128, 1144, 1152, 1179, 1210, 1218, 1237, 1240, 1250, 1260, 1274, 1288, 1307, 1318, 1325, 1328, 1338, 1344, 1350, 1356, 1373, 1385, 1390, 1394, 1398, 1404, 1410, 1417, 1438, 1486, 1487, 1492, 1494, 1496, 1501, 1513, 1568, 3002, 3010, 3012, 3016, 3017, 3020, 3026, 3028, 3033, 3035, 3039, 3054, 3060, 3068, 3089, 3091, 3095, 3103, 3196, 3247, 3831
Zero-point energy: 209.1 kcal/mol
Entropy at 298.15 K (vibrations below 60 cm^-1 counted as 60): 521.3 J/(mol K)
Rotational constants (GHz): 0.648, 0.288, 0.243

38
C14H21NOS
H 3.11 -0.16 -2.45
H -3.22 0.32 -0.77
H -1.10 1.76 -2.42
H -1.05 -1.10 -1.34
H 1.93 0.02 1.89
H 0.06 -0.49 3.41
N 2.12 -3.88 0.12
O 2.23 0.18 -2.26
C 0.18 0.55 3.09
H 1.47 -2.37 -3.00
H -2.76 2.17 0.90
C 1.01 0.59 1.81
H 0.59 1.38 -0.84
C -1.62 0.85 -2.09
C -2.61 1.20 -0.99
C -0.57 -0.19 -1.72
H 0.62 1.11 3.91
H -2.07 -0.23 1.20
H 2.54 0.10 -0.22
C -1.16 1.12 2.62
H -3.29 1.96 -1.37
C 1.85 -0.29 -0.97
H -2.17 0.49 -2.96
H 1.27 1.62 1.57
C -1.36 0.60 1.18
H 2.34 -2.15 1.23
C 0.46 0.31 -0.69
C 0.04 0.05 0.75
C 1.68 -2.64 -1.98
C 1.88 -1.79 -0.92
C -1.98 1.69 0.31
H -0.04 -0.47 -2.63
C 2.14 -2.57 0.25
H -1.24 2.47 0.10
H -0.01 -1.04 0.88
H -1.09 2.21 2.60
H -1.99 0.86 3.27
S 1.80 -4.25 -1.45

**O[C@H](c1cnsc1)c1c2c(cc3c1CCN3)CCCC2, C16H18N2OS**

Frequencies (harmonic, cm-1): 23, 36, 48, 72, 115, 141, 158, 173, 187, 220, 236, 250, 277, 302, 317, 345, 359, 390, 424, 452, 471, 495, 520, 571, 585, 605, 616, 645, 657, 688, 714, 758, 770, 785, 804, 814, 833, 846, 870, 873, 894, 904, 908, 930, 951, 964, 985, 993, 1046, 1059, 1081, 1094, 1096, 1106, 1114, 1139, 1161, 1192, 1201, 1209, 1230, 1240, 1245, 1253, 1280, 1285, 1300, 1317, 1335, 1344, 1352, 1369, 1371, 1375, 1386, 1397, 1416, 1421, 1439, 1477, 1482, 1487, 1490, 1497, 1507, 1512, 1529, 1578, 1637, 1661, 3002, 3002, 3014, 3023, 3029, 3046, 3050, 3060, 3070, 3084, 3087, 3111, 3121, 3165, 3192, 3254, 3587, 3833
Zero-point energy: 197.9 kcal/mol
Entropy at 298.15 K (vibrations below 60 cm^-1 counted as 60): 550.6 J/(mol K)
Rotational constants (GHz): 0.438, 0.245, 0.186

38
C16H18N2OS
C -2.24 -0.22 0.75
H -0.46 -0.73 2.35
C 0.61 -2.86 0.51
C -2.55 1.40 -1.72
N 1.18 -4.05 0.44
C -0.07 1.62 -1.81
C -3.68 1.19 -0.72
N 2.43 1.78 -1.82
C 1.37 0.62 -0.15
H -0.14 -2.60 -0.23
H -2.04 -1.26 1.04
H 3.13 1.28 0.88
H 1.10 0.92 2.82
C 1.03 -2.01 1.57
H -2.56 2.42 -2.11
H -2.40 0.32 1.68
H 4.40 1.40 -1.16
H -2.72 0.74 -2.58
C 1.19 1.36 -1.32
H 2.52 -2.25 3.16
C -1.03 0.35 0.03
H -4.64 1.28 -1.22
H -4.37 -0.42 0.56
H 2.47 1.87 -2.83
C -1.19 1.11 -1.14
S 2.28 -4.18 1.66
C 0.27 0.14 0.54
C 3.44 0.90 -1.23
H -0.21 2.21 -2.71
H 3.57 -0.01 -1.83
C 0.49 -0.63 1.83
O 1.41 0.02 2.70
C 2.85 0.54 0.13
H -3.64 1.96 0.05
H -3.47 -0.94 -0.86
C -3.51 -0.18 -0.08
H 3.17 -0.44 0.49
C 1.99 -2.64 2.31

**O[C@H](c1conn1)[C@H]1Cc2nncnc2CS1, C9H9N5O2S**

Frequencies (harmonic, cm-1): 31, 36, 50, 76, 127, 144, 193, 212, 240, 289, 312, 341, 369, 429, 442, 499, 506, 537, 584, 621, 626, 654, 655, 690, 718, 737, 769, 816, 824, 864, 895, 931, 946, 971, 978, 990, 1040, 1053, 1072, 1124, 1127, 1140, 1168, 1210, 1229, 1234, 1247, 1252, 1282, 1307, 1312, 1335, 1343, 1381, 1397, 1423, 1441, 1454, 1465, 1490, 1584, 1602, 1634, 3043, 3053, 3060, 3088, 3111, 3142, 3211, 3301, 3705
Zero-point energy: 118.9 kcal/mol
Entropy at 298.15 K (vibrations below 60 cm^-1 counted as 60): 496.0 J/(mol K)
Rotational constants (GHz): 1.165, 0.222, 0.218

26
C9H9N5O2S
N 1.40 0.92 -3.36
H -2.00 -0.59 1.58
N -0.34 -0.40 -4.33
H -2.08 -0.47 -0.91
O 0.70 -1.72 4.56
H -1.48 1.15 -0.52
C -0.30 -0.44 0.30
C 0.10 -0.68 3.99
C 0.74 0.87 -2.22
N 0.14 -2.34 2.56
H 0.65 2.36 -0.69
N -1.00 -0.45 -3.17
C 0.80 0.27 -4.37
C -1.18 0.14 -0.81
N 0.70 -2.77 3.60
C 1.28 1.52 -1.00
C -0.27 -1.03 2.73
C -0.48 0.18 -2.13
H -0.16 -1.51 0.13
H 2.29 1.87 -1.17
O -1.04 1.11 2.03
H 1.30 0.28 -5.33
C -0.97 -0.25 1.67
H -0.01 0.22 4.56
S 1.38 0.29 0.35
H -0.14 1.46 1.94

**O[C@H](c1conn1)[C@@H]1Cc2nncnc2CS1, C9H9N5O2S**

Frequencies (harmonic, cm-1): 30, 43, 51, 83, 113, 140, 184, 224, 238, 294, 310, 342, 369, 424, 444, 452, 473, 525, 596, 623, 633, 660, 684, 690, 706, 744, 771, 810, 820, 862, 895, 930, 934, 971, 973, 983, 1043, 1048, 1076, 1125, 1134, 1136, 1171, 1209, 1230, 1243, 1249, 1252, 1272, 1295, 1312, 1333, 1352, 1381, 1395, 1413, 1453, 1455, 1464, 1489, 1584, 1603, 1649, 3012, 3040, 3060, 3082, 3117, 3142, 3210, 3306, 3763
Zero-point energy: 118.8 kcal/mol
Entropy at 298.15 K (vibrations below 60 cm^-1 counted as 60): 497.8 J/(mol K)
Rotational constants (GHz): 0.844, 0.266, 0.220

26
C9H9N5O2S
H 0.34 -2.43 -2.66
C 0.62 -0.50 0.57
N 0.68 2.00 -1.95
H -2.58 0.22 3.26
H -1.01 -1.72 -1.75
N 0.89 -0.16 -3.68
O -1.35 1.69 4.03
H -1.11 -2.36 1.04
O -1.33 -1.58 1.57
H -0.17 1.50 0.35
H 0.57 -1.63 2.39
C 0.33 0.78 -1.58
C 0.44 -0.31 -2.45
H -1.23 0.21 -0.24
N 0.55 1.09 3.16
C -0.41 0.20 2.74
H 1.61 1.29 -4.98
N 1.15 2.17 -3.19
C 0.06 -1.66 -1.94
H 1.59 -0.08 0.85
C -1.58 0.60 3.30
C -0.19 0.55 -0.20
C -0.10 -0.95 1.85
S 0.98 -2.00 -0.42
N 0.04 1.97 3.91
C 1.23 1.11 -3.98

**O[C@H](c1cscn1)c1cccc(C#Cc2ccc3[nH]nnc3n2)n1, C16H10N6OS**

Frequencies (harmonic, cm-1): 11, 13, 24, 39, 44, 83, 101, 113, 177, 195, 211, 222, 236, 248, 292, 347, 378, 405, 427, 433, 456, 471, 482, 501, 520, 538, 546, 561, 600, 621, 630, 649, 663, 673, 713, 718, 742, 757, 769, 789, 805, 825, 832, 836, 855, 876, 893, 930, 941, 971, 976, 997, 1006, 1012, 1016, 1024, 1103, 1125, 1149, 1150, 1172, 1190, 1223, 1231, 1247, 1267, 1291, 1305, 1317, 1320, 1363, 1380, 1381, 1388, 1441, 1453, 1460, 1468, 1489, 1509, 1563, 1619, 1622, 1631, 1653, 2290, 3016, 3197, 3205, 3217, 3220, 3222, 3231, 3278, 3641, 3676
Zero-point energy: 151.4 kcal/mol
Entropy at 298.15 K (vibrations below 60 cm^-1 counted as 60): 596.0 J/(mol K)
Rotational constants (GHz): 0.629, 0.066, 0.063

34
C16H10N6OS
N 0.30 2.71 4.94
H 0.01 0.07 4.62
O -1.57 0.03 3.32
H -1.73 -3.39 -7.22
C 2.86 1.02 1.82
H 0.45 4.62 5.81
C -0.11 -1.51 -3.06
C 0.33 -0.96 -1.82
C -1.82 2.72 4.00
C 1.96 1.08 2.87
N 0.26 0.10 1.51
C 0.67 -0.50 -0.75
C -1.43 -2.02 -3.15
H -2.69 2.37 3.49
S -1.71 4.28 4.70
H -2.06 -1.98 -2.27
C 0.29 -2.04 -5.20
C 2.44 0.50 0.60
N 0.20 -2.70 -7.25
C -0.66 2.03 4.23
C -1.91 -2.56 -4.32
H 3.10 0.44 -0.25
H 2.24 1.49 3.83
C -0.12 3.90 5.24
C -0.39 0.63 3.76
N -1.00 -2.96 -6.67
N 0.98 -2.15 -6.39
H -2.91 -2.95 -4.40
C -1.00 -2.56 -5.38
C 1.13 0.05 0.48
C 0.67 0.61 2.66
H -1.40 -0.23 2.40
H 3.87 1.38 1.94
N 0.76 -1.51 -4.07

**O[C@H](c1ncc[nH]1)C1CCCSCCC1, C11H18N2OS**

Frequencies (harmonic, cm-1): 52, 60, 73, 110, 150, 178, 220, 229, 240, 254, 279, 304, 340, 355, 432, 440, 456, 496, 533, 545, 600, 640, 653, 696, 718, 743, 770, 774, 809, 851, 871, 890, 903, 928, 932, 974, 980, 1008, 1051, 1064, 1085, 1098, 1107, 1128, 1134, 1139, 1168, 1185, 1191, 1207, 1244, 1251, 1269, 1292, 1296, 1321, 1327, 1333, 1348, 1365, 1388, 1390, 1395, 1403, 1410, 1450, 1463, 1471, 1481, 1487, 1502, 1505, 1517, 1529, 1594, 3001, 3009, 3022, 3023, 3034, 3041, 3053, 3062, 3067, 3072, 3086, 3090, 3096, 3122, 3266, 3289, 3671, 3714
Zero-point energy: 179.8 kcal/mol
Entropy at 298.15 K (vibrations below 60 cm^-1 counted as 60): 492.6 J/(mol K)
Rotational constants (GHz): 0.868, 0.382, 0.336

33
C11H18N2OS
C -1.12 0.60 -1.02
C -0.97 2.83 2.17
C -0.13 -0.66 1.96
H -2.08 1.11 -0.90
C -0.84 0.54 -2.51
H 0.97 3.84 1.72
O -1.27 -1.17 2.61
C 1.78 -1.80 -1.24
H 0.76 -0.99 2.51
H 2.83 -1.60 -1.45
H -0.11 -2.30 0.67
H 2.10 -1.09 0.73
H -1.70 3.61 2.34
S 0.84 0.14 -3.05
C -0.19 0.84 2.01
H 1.51 -2.11 -3.35
H -0.01 -2.01 -2.48
H -0.39 1.25 -0.54
H 1.44 0.11 -0.36
H 1.78 1.42 1.54
H 1.71 -2.86 -0.96
H -1.53 -0.15 -3.00
C -0.02 -1.22 0.53
N 0.84 1.69 1.77
H -1.86 -0.42 2.76
H -2.08 -0.76 0.35
C -1.22 -0.77 -0.32
H -1.01 1.53 -2.96
H -1.44 -1.53 -1.07
N -1.30 1.50 2.26
C 0.35 2.97 1.86
C 1.36 -0.94 -0.06
C 0.99 -1.60 -2.53